Calculated electron affinities of radicals (isolated molecules, 298.15 K, from a machine-learned potential, ±2 kJ/mol)

{"radical": "O=C(O)C1C[N]CCO1", "anion": "O=C(O)C1C[N-]CCO1", "electron_affinity_kj_per_mol": 148.1}
{"radical": "O=C(O)C1CN([S])CCO1", "anion": "O=C(O)C1CN([S-])CCO1", "electron_affinity_kj_per_mol": 179.2}
{"radical": "[O]C(=O)N1CCOC(C2CC2)C1", "anion": "O=C([O-])N1CCOC(C2CC2)C1", "electron_affinity_kj_per_mol": 335.3}
{"radical": "[O]C(=O)N1CCOCC1", "anion": "O=C([O-])N1CCOCC1", "electron_affinity_kj_per_mol": 336.6}
{"radical": "[O]C(=O)N1CCOC(Cc2ccccc2)C1", "anion": "O=C([O-])N1CCOC(Cc2ccccc2)C1", "electron_affinity_kj_per_mol": 344.3}
{"radical": "[O]C(=O)N1CCOC(Cl)C1", "anion": "O=C([O-])N1CCOC(Cl)C1", "electron_affinity_kj_per_mol": 355.8}
{"radical": "[O]C(=O)C1CNCCO1", "anion": "O=C([O-])C1CNCCO1", "electron_affinity_kj_per_mol": 356.0}
{"radical": "[O]C(=O)N1CCOC(Br)C1", "anion": "O=C([O-])N1CCOC(Br)C1", "electron_affinity_kj_per_mol": 359.1}
{"radical": "[O]C(=O)C1CN(S)CCO1", "anion": "O=C([O-])C1CN(S)CCO1", "electron_affinity_kj_per_mol": 362.1}
{"radical": "[O]C(=O)N1CCOC(C(F)(F)F)C1", "anion": "O=C([O-])N1CCOC(C(F)(F)F)C1", "electron_affinity_kj_per_mol": 367.9}